Geometry, calculated (isolated molecules, Å, at the energy minimum)

**O=[N+]([O-])C1=CCCS1(=O)=O, C4H5NO4S**

Rotational constants (GHz): 1.854, 1.161, 0.840

15
C4H5NO4S
O -1.7612 -2.1474 1.3171
N -1.9861 -1.0816 0.7673
O -3.0820 -0.5679 0.6011
C -0.8295 -0.3635 0.2766
C -0.8413 0.8827 -0.1771
C 0.5082 1.4317 -0.5416
C 1.4869 0.2570 -0.6233
S 0.8009 -1.0680 0.3704
O 0.8725 -2.3061 -0.3326
O 1.2697 -0.9584 1.7154
H -1.7487 1.4652 -0.2398
H 0.8115 2.1505 0.2209
H 0.4629 1.9656 -1.4888
H 1.5601 -0.1342 -1.6348
H 2.4761 0.4744 -0.2311

**C1CC([C@@H]2C[C@@H]3CCC[C@H]2C3)C1, C12H20**

Rotational constants (GHz): 1.868, 0.628, 0.598

32
C12H20
C -1.8666 -1.7476 2.5510
C -1.6056 -0.2773 2.1569
C -0.7195 -0.7941 0.9990
C -0.7511 -0.0717 -0.3262
C 0.0425 -0.7641 -1.4686
C 0.8081 0.3684 -2.1859
C 2.2212 0.5344 -1.6223
C 2.1992 0.6382 -0.0966
C 1.0968 1.5693 0.4159
C -0.2325 1.3803 -0.3224
C -0.0078 1.6115 -1.8174
C -1.4529 -2.1514 1.1191
H -2.8643 -2.0162 2.8898
H -1.1381 -2.0928 3.2832
H -1.1546 0.3833 2.8953
H -2.5104 0.1906 1.7650
H 0.3060 -0.9116 1.3566
H -1.8023 -0.0215 -0.6324
H 0.7239 -1.5237 -1.0796
H -0.6367 -1.2687 -2.1552
H 0.8585 0.2062 -3.2628
H 2.6654 1.4356 -2.0537
H 2.8506 -0.3063 -1.9222
H 3.1700 0.9726 0.2720
H 2.0467 -0.3594 0.3178
H 1.4059 2.6096 0.2805
H 0.9613 1.4220 1.4894
H -0.9767 2.0578 0.1002
H 0.5184 2.5424 -2.0364
H -0.9621 1.6230 -2.3490
H -2.3179 -2.1748 0.4540
H -0.8756 -3.0640 0.9850